Calculated conformers (isolated molecules, atoms numbered as in the SMILES, hydrogens last, from a machine-learned potential, ±0.1 kcal/mol)

C[C@H]1C(=O)NC(=O)[C@H]1c1ccc([N+](=O)[O-])cc1:

conformer: shape, energy above the lowest (kcal/mol)
1: C6-C8-C9-C10 28°; C11-C12-N13-O14 1°, 0.00
2: C6-C8-C9-C10 45°; C11-C12-N13-O14 -179°, 0.25
3: C6-C8-C9-C10 -147°; C11-C12-N13-O14 -179°, 0.31

O=C(O)[C@H]1CCS[C@H]2CCC[C@H]21:

1: O1-C2-O3-H13 0°; O1-C2-C4-C5 -11°; C2 on C4 equatorial; C9 on C8 equatorial; C11 on C12 axial, 0.00
2: O1-C2-O3-H13 -1°; O1-C2-C4-C5 -146°; C2 on C4 equatorial; C9 on C8 equatorial; C11 on C12 axial, 0.85
3: O1-C2-O3-H13 0°; O1-C2-C4-C5 162°; C2 on C4 equatorial; C9 on C8 equatorial; C11 on C12 axial, 0.98
4: O1-C2-O3-H13 -1°; O1-C2-C4-C5 -19°, 3.19
5: O1-C2-O3-H13 -1°; O1-C2-C4-C5 -136°, 3.53

O=C(O)[C@H]1CCS[C@@H]2CCC[C@H]21:

1: O1-C2-O3-H13 1°; O1-C2-C4-C5 -98°; C2 on C4 axial; C9 on C8 equatorial; C11 on C12 equatorial, 0.00
2: O1-C2-O3-H13 0°; O1-C2-C4-C5 121°; C2 on C4 axial; C9 on C8 equatorial; C11 on C12 equatorial, 1.39
3: O1-C2-O3-H13 -1°; O1-C2-C4-C5 -41°, 3.93
4: O1-C2-O3-H13 0°; O1-C2-C4-C5 -53°, 4.03
5: O1-C2-O3-H13 -179°; O1-C2-C4-C5 -41°; C2 on C4 axial; C9 on C8 equatorial; C11 on C12 equatorial, 4.96

COCN(C)c1cncc2nnsc12:

1: C1-O2-C3-N4 -179°; O2-C3-N4-C5 -68°; C3-N4-C6-C7 -129°, 0.00
2: C1-O2-C3-N4 -178°; O2-C3-N4-C5 63°; C3-N4-C6-C7 17°, 0.09
3: C1-O2-C3-N4 61°; O2-C3-N4-C5 -101°; C3-N4-C6-C7 -152°, 0.51
4: C1-O2-C3-N4 179°; O2-C3-N4-C5 -63°; C3-N4-C6-C7 156°, 0.93

C#C[C@H](C)O[N+](=O)[O-]:

1: C2-C3-O5-N6 -72°; C3-O5-N6-O7 -6°, 0.00
2: C2-C3-O5-N6 -159°; C3-O5-N6-O7 4°, 0.81
3: C2-C3-O5-N6 61°; C3-O5-N6-O7 2°, 2.35

C[C@H]1CCN[C@H]1/C=C\c1cc(/C=N/c2cccnc2)nnn1:

1: N5-C6-C7-C8 -152°; C7-C8-C9-C10 163°; C10-C11-C12-N13 3°; C12-N13-C14-C15 -35°, 0.00
2: N5-C6-C7-C8 -143°; C7-C8-C9-C10 -28°; C10-C11-C12-N13 3°; C12-N13-C14-C15 -140°, 1.11
3: N5-C6-C7-C8 -154°; C7-C8-C9-C10 171°; C10-C11-C12-N13 0°; C12-N13-C14-C15 -141°, 1.25
4: N5-C6-C7-C8 -135°; C7-C8-C9-C10 160°; C10-C11-C12-N13 -1°; C12-N13-C14-C15 -142°, 1.27
5: N5-C6-C7-C8 -137°; C7-C8-C9-C10 162°; C10-C11-C12-N13 2°; C12-N13-C14-C15 -38°, 1.32